Vibrations, computed (gas phase, harmonic):

O=[N+]([O-])[C@@H](c1ccoc1)[C@H]1CS[C@@H]2NCNC[C@H]12, C11H15N3O3S:

Harmonic vibrations (cm^-1): 32, 34, 50, 59, 81, 99, 148, 166, 182, 222, 276, 306, 320, 332, 365, 407, 467, 498, 510, 552, 578, 618, 632, 643, 706, 716, 746, 748, 759, 781, 824, 829, 838, 866, 889, 896, 912, 934, 954, 956, 988, 1005, 1021, 1051, 1062, 1080, 1102, 1123, 1130, 1166, 1174, 1192, 1210, 1224, 1236, 1249, 1266, 1276, 1283, 1306, 1311, 1333, 1347, 1353, 1373, 1381, 1400, 1412, 1425, 1435, 1485, 1488, 1500, 1511, 1516, 1541, 1614, 1629, 3003, 3045, 3053, 3060, 3067, 3075, 3096, 3110, 3119, 3123, 3255, 3291, 3295, 3503, 3542
Zero-point energy: 704.4 kJ/mol
Entropy at 298.15 K (vibrations below 60 cm^-1 counted as 60): 530.8 J/(mol K)
Rotational constants (GHz): 0.562, 0.303, 0.237

O=[N+]([O-])[C@@]1(B(O)O)C[C@@H]1C[C@@H]1CCCCCO1, C10H18BNO5:

Harmonic vibrations (cm^-1): 11, 45, 57, 61, 74, 125, 145, 158, 207, 249, 256, 276, 312, 323, 329, 360, 377, 391, 411, 437, 494, 514, 534, 553, 584, 646, 674, 741, 752, 782, 786, 817, 822, 850, 876, 885, 898, 901, 927, 975, 993, 1003, 1014, 1016, 1062, 1065, 1080, 1092, 1101, 1115, 1136, 1152, 1183, 1189, 1209, 1225, 1266, 1275, 1293, 1300, 1319, 1360, 1370, 1376, 1381, 1387, 1396, 1400, 1402, 1406, 1419, 1441, 1464, 1477, 1490, 1492, 1493, 1497, 1502, 1516, 1594, 2980, 3008, 3017, 3028, 3031, 3044, 3055, 3067, 3072, 3078, 3084, 3094, 3114, 3155, 3161, 3251, 3757, 3901
Zero-point energy: 774.3 kJ/mol
Entropy at 298.15 K (vibrations below 60 cm^-1 counted as 60): 539.5 J/(mol K)
Rotational constants (GHz): 0.864, 0.268, 0.233